Electron affinities of radicals (computed, gas phase, 298.15 K, machine-learned potential, ±0.6 kcal/mol)

| radical | anion | electron affinity (kcal/mol) |
| --- | --- | --- |
| COC(=O)[CH]NC(=O)OCC(C)(C)C | COC(=O)[CH-]NC(=O)OCC(C)(C)C | 36.2 |
| COC(=O)CNC(=O)O[CH]C#N | COC(=O)CNC(=O)O[CH-]C#N | 38.5 |
| COC(=O)[CH]NC(=O)OCC(=O)OC | COC(=O)[CH-]NC(=O)OCC(=O)OC | 38.7 |
| COC(=O)[CH]OC(=O)NCC(=O)OC | COC(=O)[CH-]OC(=O)NCC(=O)OC | 40.5 |
| COC(=O)[CH]NC(=O)OCC#N | COC(=O)[CH-]NC(=O)OCC#N | 43.9 |
| COC(=O)C[N]C(=O)OCC(C)(C)C | COC(=O)C[N-]C(=O)OCC(C)(C)C | 67.9 |
| COC(=O)C[N]C(=O)OCC(=O)OC | COC(=O)C[N-]C(=O)OCC(=O)OC | 71.5 |
| COC(=O)C[N]C(=O)OCC#N | COC(=O)C[N-]C(=O)OCC#N | 78.5 |